Bonds broken and formed (calculated, isolated molecules, 298.15 K, bond dissociation enthalpies in kJ/mol, from a machine-learned potential, ±3 kJ/mol)

C#Cc1ccc(-c2ccc([N+](=O)[O-])cc2)o1 + Cl → C#Cc1ccc(Cl)o1 + O=[N+]([O-])c1ccccc1; broken C-C in C#Cc1ccc(-c2ccc([N+](=O)[O-])cc2)o1 538.3, Cl-H in Cl 431.1; formed C-Cl in C#Cc1ccc(Cl)o1 422.0, C-H in O=[N+]([O-])c1ccccc1 474.3; ΔH 969.4 - 896.3 = 73.1 kJ/mol